# Calculated conformers (isolated molecules, atoms numbered as in the SMILES, hydrogens last, ±0.1 kcal/mol)

## OCOCOCc1ccncc1

conformer,shape,relative energy (kcal/mol)
1,H13-O1-C2-O3 68°; O1-C2-O3-C4 -81°; C2-O3-C4-O5 65°; O3-C4-O5-C6 68°; C4-O5-C6-C7 -169°; hydrogen bond O1-H···O5 2.23 Å,0.00
2,H13-O1-C2-O3 -65°; O1-C2-O3-C4 -72°; C2-O3-C4-O5 -72°; O3-C4-O5-C6 -66°; C4-O5-C6-C7 -70°,0.25
3,H13-O1-C2-O3 65°; O1-C2-O3-C4 71°; C2-O3-C4-O5 73°; O3-C4-O5-C6 67°; C4-O5-C6-C7 174°,0.32
4,H13-O1-C2-O3 65°; O1-C2-O3-C4 71°; C2-O3-C4-O5 73°; O3-C4-O5-C6 61°; C4-O5-C6-C7 -94°,0.69
5,H13-O1-C2-O3 -91°; O1-C2-O3-C4 55°; C2-O3-C4-O5 56°; O3-C4-O5-C6 66°; C4-O5-C6-C7 175°,1.93

## SCOCOC[C@@H]1CO1

conformer,shape,relative energy (kcal/mol)
1,H10-S1-C2-O3 67°; S1-C2-O3-C4 71°; C2-O3-C4-O5 65°; O3-C4-O5-C6 73°; C4-O5-C6-C7 93°,0.00
2,H10-S1-C2-O3 -81°; S1-C2-O3-C4 159°; C2-O3-C4-O5 -66°; O3-C4-O5-C6 -71°; C4-O5-C6-C7 72°,1.65
3,H10-S1-C2-O3 69°; S1-C2-O3-C4 -176°; C2-O3-C4-O5 -62°; O3-C4-O5-C6 -64°; C4-O5-C6-C7 146°,1.87
4,H10-S1-C2-O3 71°; S1-C2-O3-C4 -90°; C2-O3-C4-O5 75°; O3-C4-O5-C6 81°; C4-O5-C6-C7 -75°,2.24
5,H10-S1-C2-O3 77°; S1-C2-O3-C4 -91°; C2-O3-C4-O5 66°; O3-C4-O5-C6 69°; C4-O5-C6-C7 88°,2.46

## SCOCOCCc1ccccc1

conformer,shape,relative energy (kcal/mol)
1,H14-S1-C2-O3 89°; S1-C2-O3-C4 -58°; C2-O3-C4-O5 -54°; O3-C4-O5-C6 -68°; C4-O5-C6-C7 162°,0.00
2,H14-S1-C2-O3 78°; S1-C2-O3-C4 -96°; C2-O3-C4-O5 68°; O3-C4-O5-C6 67°; C4-O5-C6-C7 176°,0.39
3,H14-S1-C2-O3 -67°; S1-C2-O3-C4 -72°; C2-O3-C4-O5 -65°; O3-C4-O5-C6 -69°; C4-O5-C6-C7 -179°,1.47
4,H14-S1-C2-O3 82°; S1-C2-O3-C4 -179°; C2-O3-C4-O5 67°; O3-C4-O5-C6 68°; C4-O5-C6-C7 -156°,1.64
5,H14-S1-C2-O3 68°; S1-C2-O3-C4 73°; C2-O3-C4-O5 66°; O3-C4-O5-C6 71°; C4-O5-C6-C7 -93°,2.14

## SCOCOCc1ccncc1

conformer,shape,relative energy (kcal/mol)
1,H13-S1-C2-O3 68°; S1-C2-O3-C4 72°; C2-O3-C4-O5 65°; O3-C4-O5-C6 65°; C4-O5-C6-C7 69°,0.00
2,H13-S1-C2-O3 67°; S1-C2-O3-C4 71°; C2-O3-C4-O5 66°; O3-C4-O5-C6 67°; C4-O5-C6-C7 180°,0.00
3,H13-S1-C2-O3 -69°; S1-C2-O3-C4 -72°; C2-O3-C4-O5 -67°; O3-C4-O5-C6 -63°; C4-O5-C6-C7 93°,0.28
4,H13-S1-C2-O3 -91°; S1-C2-O3-C4 64°; C2-O3-C4-O5 62°; O3-C4-O5-C6 66°; C4-O5-C6-C7 -93°,0.81
5,H13-S1-C2-O3 -78°; S1-C2-O3-C4 171°; C2-O3-C4-O5 -72°; O3-C4-O5-C6 -63°; C4-O5-C6-C7 88°,1.11